Conformers of C#CSc1ccnc(B(O)O)c1C (computed, isolated molecules, atoms numbered as in the SMILES, hydrogens last, ±0.004 eV)

conformer	shape	energy above the lowest (eV)
1	C2-S3-C4-C5 -124°; N7-C8-B9-O10 -1°; C8-B9-O10-H17 0°; C8-B9-O11-H18 -179°; hydrogen bond O10-H···N7 2.09 Å	0.000
2	C2-S3-C4-C5 125°; N7-C8-B9-O10 10°; C8-B9-O10-H17 -2°; C8-B9-O11-H18 1°; hydrogen bond O10-H···N7 2.11 Å	0.163
3	C2-S3-C4-C5 -124°; N7-C8-B9-O10 135°; C8-B9-O10-H17 -178°; C8-B9-O11-H18 176°	0.415
4	C2-S3-C4-C5 121°; N7-C8-B9-O10 121°; C8-B9-O10-H17 -178°; C8-B9-O11-H18 175°	0.422